# Calculated isomers (gas phase, 298.15 K)

## C4H4F2N2 (±1.5 kJ/mol)

| isomer | enthalpy above the lowest of these (kJ/mol) |
| --- | --- |
| FC(F)c1c[nH]cn1 | 0.0 |
| FC(F)c1ncc[nH]1 | 0.1 |
| FC(F)n1ccnc1 | 19.3 |
| FC(F)c1cn[nH]c1 | 52.2 |
| FC(F)n1cccn1 | 53.7 |

## C11H17N2OP (±3 kJ/mol)

| isomer | enthalpy above the lowest of these (kJ/mol) |
| --- | --- |
| CP(C)CNC(=O)Cc1ccc(N)cc1 | 0.0 |
| CN(Cc1ccncc1)C(=O)CP(C)C | 56.3 |

## C13H16N2O (±3 kJ/mol)

| isomer | enthalpy above the lowest of these (kJ/mol) |
| --- | --- |
| Cc1ccc(CC(=O)N(C)CCC#N)cc1 | 0.0 |
| C=C[C@@H](Cc1ccccc1)N/C=C\C(N)=O | 39.5 |
| C=C[C@@H](N/C=C\NC(C)=O)c1ccccc1 | 89.3 |
| N#C[C@@](O)(CC1CCC1)c1ccc(N)cc1 | 103.4 |
| CN(/C=C/c1ccc(C#N)cc1)CCCO | 113.3 |
| C=C[C@@H](CC(C)=O)N/C=C/c1ccncc1 | 133.8 |
| C=C[C@@H](N/C=C\CC(C)=O)c1ccncc1 | 147.5 |
| COc1ccc(CN(C)/C=C/CC#N)cc1 | 161.4 |

## C13H21F2N (±1.1 kJ/mol)

| isomer | enthalpy above the lowest of these (kJ/mol) |
| --- | --- |
| C=C[C@@]1(C(F)F)CC[C@@H]2CCC[C@@H]2N[C@@H]1C | 0.0 |
| C=C[C@@]1(C(F)F)CC[C@@H]2CCC[C@H]2N[C@H]1C | 6.9 |
| C=C[C@@]1(C(F)F)CC[C@H]2CCC[C@@H]2N[C@@H]1C | 7.2 |
| C=C[C@@]1(C(F)F)CC[C@@H]2CCC[C@H]2N[C@@H]1C | 15.8 |

## C8H11FN4O2 (±1 kJ/mol)

| isomer | enthalpy above the lowest of these (kJ/mol) |
| --- | --- |
| OCCNNc1cc(F)c(/C=N/O)cn1 | 0.0 |
| OCCNNc1cc(F)c(/C=N\O)cn1 | 13.2 |

## C5H5NO3 (±0.8 kJ/mol)

| isomer | enthalpy above the lowest of these (kJ/mol) |
| --- | --- |
| C=C(C=O)/C=C/[N+](=O)[O-] | 0.0 |
| C=C(C=O)/C=C\[N+](=O)[O-] | 23.7 |